Geometry and vibrations, computed (gas phase, Å, at the energy minimum)

**C(#C[C@H]1NCN[C@H]2CC[C@@H]12)c1cc[nH]c1/N=C\c1cc[nH]c1, C17H19N5**

Vibrational wavenumbers, cm⁻¹: 25, 33, 48, 53, 68, 87, 103, 142, 174, 186, 197, 205, 259, 266, 283, 326, 368, 376, 414, 452, 480, 492, 501, 519, 533, 547, 590, 631, 635, 637, 645, 662, 680, 691, 700, 719, 733, 758, 803, 820, 832, 845, 854, 861, 873, 903, 908, 915, 936, 941, 968, 979, 985, 1004, 1019, 1079, 1082, 1093, 1096, 1100, 1102, 1119, 1147, 1165, 1166, 1176, 1198, 1206, 1242, 1250, 1252, 1264, 1268, 1272, 1291, 1313, 1326, 1335, 1354, 1358, 1379, 1391, 1406, 1410, 1455, 1462, 1474, 1477, 1493, 1497, 1505, 1510, 1519, 1529, 1583, 1595, 1670, 2293, 2952, 2993, 3015, 3062, 3068, 3078, 3089, 3104, 3123, 3140, 3245, 3257, 3277, 3280, 3286, 3477, 3532, 3681, 3682
Zero-point energy: 897 kJ/mol
Entropy at 298.15 K (vibrations below 60 cm^-1 counted as 60): 583.3 J/(mol K)
Rotational constants (GHz): 0.474, 0.211, 0.186

41
C(#C[C@H]1NCN[C@H]2CC[C@@H]12)c1cc[nH]c1/N=C\c1cc[nH]c1
C 0.620 1.691 2.452
N -0.284 3.184 0.590
C 1.721 -2.122 -2.312
C -1.017 2.461 -0.179
H 1.692 -2.480 0.711
C 1.144 -1.671 0.217
N 0.004 3.786 2.855
H -3.284 -1.119 1.547
H -1.104 2.842 -1.195
C -0.130 -3.165 -1.150
N -0.197 -2.200 -0.075
N 0.331 -2.549 -2.387
C 1.922 -0.828 -3.127
H 0.455 0.151 -1.825
C 0.040 2.824 1.886
H 1.304 -0.721 -4.016
C 1.923 -1.267 -1.036
H -2.522 0.893 -2.041
H -3.872 -1.161 -0.891
H 2.057 0.900 -1.653
C -3.223 -0.427 -0.449
C 0.905 2.006 3.817
H -1.124 -3.576 -1.323
N -2.970 -0.420 0.900
C -2.114 0.583 1.218
H -0.333 4.716 2.689
C 0.508 3.298 4.034
C 1.040 -0.529 1.122
H -1.771 0.726 2.226
C -2.528 0.614 -1.001
C -1.812 1.268 0.052
H 2.430 -2.943 -2.468
H 2.970 -0.680 -3.382
H 2.987 -1.219 -0.799
H 0.535 3.903 4.922
H 1.355 1.345 4.536
H 0.191 -3.164 -3.177
C 1.528 -0.026 -1.863
H -0.789 -1.430 -0.376
C 0.889 0.488 1.760
H 0.523 -3.982 -0.810

**C#C[C@]12CCC[C@H]1CN[C@](OC)([N+](=O)[O-])N2, C10H15N3O3**

Vibrational wavenumbers, cm⁻¹: 38, 84, 93, 111, 120, 146, 159, 182, 213, 228, 283, 311, 338, 362, 369, 391, 430, 492, 499, 520, 530, 574, 598, 624, 651, 661, 667, 723, 756, 770, 822, 847, 860, 880, 894, 935, 970, 997, 1011, 1050, 1069, 1078, 1102, 1114, 1138, 1175, 1186, 1209, 1217, 1221, 1228, 1280, 1294, 1302, 1333, 1339, 1356, 1359, 1375, 1382, 1405, 1456, 1477, 1486, 1493, 1498, 1509, 1513, 1513, 1517, 1616, 2164, 3034, 3047, 3057, 3059, 3060, 3077, 3095, 3108, 3114, 3116, 3120, 3168, 3460, 3550, 3561
Zero-point energy: 671 kJ/mol
Entropy at 298.15 K (vibrations below 60 cm^-1 counted as 60): 501.5 J/(mol K)
Rotational constants (GHz): 0.892, 0.483, 0.402

31
C#C[C@]12CCC[C@H]1CN[C@](OC)([N+](=O)[O-])N2
C 0.842 -0.135 -0.777
H -1.336 -2.332 -2.129
H 2.201 -1.049 -2.175
C 1.409 1.159 -1.183
H -0.753 0.394 -2.165
N -1.506 0.647 0.581
C 1.870 2.228 -1.495
C -1.643 -0.425 -0.396
H 2.272 3.176 -1.755
H 2.517 -1.512 -0.502
C 1.730 -1.311 -1.227
H -1.627 -1.374 0.140
C -0.405 -1.766 -2.160
H -2.621 -0.332 -0.866
N 0.677 -0.244 0.676
O -0.435 3.013 1.017
H -1.643 1.571 0.194
H -2.231 0.999 2.936
H -0.140 -1.624 -3.208
O 1.351 2.207 1.941
H -1.364 0.321 4.338
C -1.263 0.890 3.421
C -0.283 0.578 1.291
H 1.173 -3.284 -1.993
C -0.545 -0.406 -1.456
H 1.551 -0.206 1.182
N 0.261 2.092 1.416
O -0.373 0.144 2.597
H -0.848 1.873 3.651
C 0.747 -2.456 -1.430
H 0.414 -2.835 -0.463

**C#C[C@]12CCC[C@H]1CN[C@@](OC)([N+](=O)[O-])N2, C10H15N3O3**

Vibrational wavenumbers, cm⁻¹: 44, 58, 74, 90, 98, 118, 162, 172, 182, 229, 259, 304, 320, 327, 359, 400, 427, 445, 475, 522, 542, 597, 619, 645, 668, 674, 711, 718, 746, 769, 786, 838, 862, 872, 892, 911, 986, 998, 1018, 1043, 1067, 1084, 1121, 1132, 1143, 1185, 1192, 1199, 1224, 1243, 1252, 1269, 1279, 1283, 1324, 1334, 1349, 1364, 1382, 1386, 1428, 1469, 1476, 1490, 1494, 1496, 1517, 1526, 1529, 1548, 1604, 2172, 2995, 3057, 3060, 3074, 3078, 3087, 3100, 3107, 3120, 3133, 3136, 3168, 3461, 3553, 3554
Zero-point energy: 671 kJ/mol
Entropy at 298.15 K (vibrations below 60 cm^-1 counted as 60): 514.9 J/(mol K)
Rotational constants (GHz): 0.827, 0.466, 0.413

31
C#C[C@]12CCC[C@H]1CN[C@@](OC)([N+](=O)[O-])N2
H -4.227 1.387 -1.348
N -0.058 2.246 -1.323
C 1.643 -1.056 1.739
H 1.551 -2.066 2.133
H 1.871 0.621 -0.693
C 0.118 0.938 1.475
O 0.366 1.938 -2.423
N -1.073 1.413 0.781
H 2.051 -0.861 -1.618
H -3.318 -0.137 -1.177
O -2.239 1.640 -1.208
C 0.318 -0.829 -0.275
H -1.236 2.398 0.946
H -3.552 0.920 0.234
C -3.403 0.895 -0.843
H -0.559 -1.076 1.696
H -0.015 1.124 2.540
H -0.650 -0.166 -1.981
N -0.748 -0.112 -0.976
C 0.282 -0.554 1.241
H 2.914 -2.049 0.276
H -0.153 -4.482 -0.902
C 0.117 -2.264 -0.520
C 2.594 -1.036 0.514
C -1.076 1.201 -0.606
H 3.490 -0.447 0.696
C -0.017 -3.445 -0.723
C 1.771 -0.462 -0.645
H 2.009 -0.426 2.550
O 0.214 3.269 -0.718
H 1.019 1.477 1.160

**C#C[C@]12CCC[C@@H]1CN[C@](OC)([N+](=O)[O-])N2, C10H15N3O3**

Vibrational wavenumbers, cm⁻¹: 55, 71, 75, 96, 113, 137, 160, 170, 181, 226, 274, 292, 327, 340, 350, 378, 433, 464, 478, 544, 558, 597, 630, 652, 657, 667, 699, 711, 746, 771, 792, 841, 859, 891, 902, 922, 974, 1010, 1022, 1043, 1072, 1094, 1125, 1139, 1178, 1182, 1189, 1203, 1219, 1228, 1236, 1262, 1280, 1290, 1311, 1335, 1344, 1366, 1384, 1388, 1430, 1466, 1473, 1492, 1493, 1501, 1518, 1525, 1527, 1543, 1614, 2161, 3015, 3038, 3054, 3063, 3064, 3078, 3096, 3107, 3119, 3132, 3133, 3166, 3458, 3520, 3564
Zero-point energy: 672 kJ/mol
Entropy at 298.15 K (vibrations below 60 cm^-1 counted as 60): 509.6 J/(mol K)
Rotational constants (GHz): 0.867, 0.484, 0.417

31
C#C[C@]12CCC[C@@H]1CN[C@](OC)([N+](=O)[O-])N2
N -0.745 1.603 -0.756
C -0.350 1.585 0.594
H -0.646 2.550 -1.095
H 0.184 0.382 2.071
H -2.589 1.097 1.956
C -2.490 2.065 1.470
H -2.952 2.837 2.076
H -2.952 2.030 0.486
H 1.335 -3.441 -0.509
H -0.927 -2.237 1.107
N 1.063 2.344 0.779
C 0.210 -1.986 -1.693
C 0.111 -2.174 0.780
H 0.755 -2.483 1.601
H -1.388 -0.856 -0.811
O 1.640 2.172 1.835
C 1.820 -0.521 0.188
O 1.445 3.051 -0.137
C 0.366 -0.732 0.335
H 1.184 -1.794 -2.143
O -1.116 2.439 1.368
H 0.908 0.823 -1.868
H -0.379 -3.798 -0.591
H -0.692 0.693 -2.618
H 4.051 -0.160 0.012
C 0.345 -2.990 -0.513
C -0.151 0.626 -1.675
C -0.325 -0.725 -1.030
N -0.266 0.288 1.167
C 3.007 -0.340 0.087
H -0.455 -2.348 -2.474

**C#C[C@]12CCC[C@@H]1CN[C@@](OC)([N+](=O)[O-])N2, C10H15N3O3**

Vibrational wavenumbers, cm⁻¹: 49, 61, 67, 87, 108, 133, 149, 158, 176, 201, 255, 294, 310, 327, 350, 370, 434, 455, 489, 531, 558, 610, 617, 626, 645, 663, 691, 696, 711, 758, 793, 835, 866, 877, 899, 920, 965, 1013, 1023, 1046, 1072, 1101, 1125, 1141, 1168, 1179, 1188, 1200, 1226, 1232, 1241, 1266, 1291, 1301, 1318, 1335, 1341, 1374, 1386, 1400, 1430, 1468, 1472, 1492, 1494, 1499, 1517, 1520, 1524, 1536, 1601, 2167, 3029, 3038, 3048, 3054, 3063, 3078, 3084, 3108, 3121, 3132, 3133, 3167, 3460, 3547, 3584
Zero-point energy: 670 kJ/mol
Entropy at 298.15 K (vibrations below 60 cm^-1 counted as 60): 517.6 J/(mol K)
Rotational constants (GHz): 0.841, 0.488, 0.409

31
C#C[C@]12CCC[C@@H]1CN[C@@](OC)([N+](=O)[O-])N2
C -1.804 1.728 -0.738
C -1.196 0.480 -0.110
H -2.891 1.685 -0.767
N -0.019 -0.571 1.735
H -1.915 1.646 -2.940
H 2.332 3.237 0.501
C 2.609 -1.750 1.618
H -1.720 -0.395 -0.506
H -0.548 -0.261 -2.605
O 1.361 -2.362 1.284
C -1.172 1.783 -2.157
H 2.482 -1.037 2.430
H -0.700 2.749 -2.322
H -2.051 0.028 1.816
H 0.741 -1.532 -1.201
N -0.735 -2.565 0.436
H 3.030 -1.246 0.751
H 3.253 -2.565 1.933
C 0.207 0.413 -0.726
H -0.856 1.340 1.826
N 0.839 -0.872 -0.440
C 1.725 2.436 0.159
C -0.116 0.657 -2.202
C 0.430 -1.480 0.768
C 1.052 1.511 -0.222
H 0.764 0.915 -2.789
O -1.512 -2.824 1.336
O -0.766 -3.043 -0.687
C -1.103 0.368 1.395
H -0.201 -1.079 2.588
H -1.521 2.609 -0.163

**C[C@]1(O)CC[C@H](N)[C@@]1(C=O)Oc1c(CN)oc([Si](C)(C)C)c1S, C15H26N2O4SSi**

Vibrational wavenumbers, cm⁻¹: 18, 31, 44, 54, 77, 82, 92, 107, 110, 127, 141, 145, 148, 159, 165, 170, 172, 180, 189, 203, 206, 221, 234, 242, 267, 280, 287, 299, 308, 316, 344, 352, 378, 387, 420, 438, 447, 457, 474, 493, 507, 566, 573, 603, 637, 644, 666, 681, 707, 709, 715, 737, 744, 774, 776, 794, 824, 854, 867, 869, 872, 882, 883, 909, 914, 961, 989, 992, 1018, 1041, 1052, 1056, 1078, 1102, 1104, 1138, 1139, 1144, 1163, 1189, 1211, 1233, 1246, 1286, 1289, 1290, 1291, 1297, 1302, 1324, 1326, 1350, 1366, 1390, 1393, 1410, 1412, 1419, 1442, 1455, 1459, 1460, 1467, 1468, 1477, 1479, 1482, 1496, 1502, 1502, 1527, 1653, 1656, 1671, 1759, 2513, 2993, 3026, 3027, 3032, 3042, 3054, 3067, 3076, 3090, 3104, 3109, 3111, 3114, 3114, 3115, 3116, 3120, 3120, 3131, 3132, 3498, 3498, 3582, 3589, 3770
Zero-point energy: 1053 kJ/mol
Entropy at 298.15 K (vibrations below 60 cm^-1 counted as 60): 738.5 J/(mol K)
Rotational constants (GHz): 0.380, 0.153, 0.124

49
C[C@]1(O)CC[C@H](N)[C@@]1(C=O)Oc1c(CN)oc([Si](C)(C)C)c1S
S 0.759 -0.445 2.459
H 1.576 -1.239 1.728
H 2.473 -4.407 -2.073
O 1.260 -0.494 -0.837
H 0.245 3.751 4.820
H -1.091 -1.757 -3.947
H 3.098 -3.389 0.846
C -0.951 -1.548 -2.888
H -1.104 4.951 1.631
H -0.970 -0.467 -2.750
O 1.433 -1.596 -3.243
H 0.676 -3.917 -3.567
H 1.666 -0.737 -2.871
H -2.148 4.926 3.054
C 0.750 -1.835 -0.956
C 0.539 0.499 -0.232
H -1.764 3.094 -2.207
H 0.601 2.989 -2.344
H 2.783 -2.309 -1.129
H 0.471 1.332 -2.888
N -1.330 2.382 -2.780
N 2.173 -3.005 0.711
C 0.001 2.083 -2.255
O -0.473 2.443 0.093
Si -0.905 2.805 2.845
C -0.299 1.870 1.342
C -1.777 4.328 2.221
O -0.728 -3.250 0.263
H -2.938 1.437 3.200
C 0.472 -3.637 -2.535
H -1.923 1.565 -2.714
C 1.912 -2.810 -0.709
C 1.583 -4.057 -1.554
H -2.626 4.063 1.591
C 0.338 0.670 1.180
H 1.234 -4.857 -0.904
H 1.119 2.353 4.186
C 0.382 -2.119 -2.443
C 0.042 1.609 -0.843
C 0.563 3.249 3.904
H -1.781 -1.986 -2.333
C -0.453 -2.124 -0.083
H -2.422 2.209 4.703
H -1.102 -1.274 0.174
C -2.069 1.705 3.801
H -0.479 -4.078 -2.242
H -1.575 0.781 4.106
H 1.244 3.912 3.371
H 1.510 -3.669 1.094